Deprotonation enthalpies, computed (isolated molecules, 298.15 K, from a machine-learned potential, ±0.5 kcal/mol)

CC(=O)NC(C)C:

| ion formed | atom | deprotonation enthalpy (kcal/mol) |
| --- | --- | --- |
| CC(=O)[N-]C(C)C | N | 359.9 |
| [CH2-]C(=O)NC(C)C | C | 377.1 |

CC(=O)NC(C)CC(=O)O:

| ion formed | atom | deprotonation enthalpy (kcal/mol) |
| --- | --- | --- |
| CC(=O)NC(C)CC(=O)[O-] | O | 331.9 |
| CC(=O)[N-]C(C)CC(=O)O | N | 339.5 |
| CC(=O)NC(C)[CH-]C(=O)O | C | 355.5 |
| [CH2-]C(=O)NC(C)CC(=O)O | C | 356.6 |